Vibrations, computed (gas phase, harmonic):

C#CC[C@H](C=C)C[C@@H](C=C)OC(F)(F)F, C11H13F3O

Frequencies (harmonic, cm-1): 15, 33, 46, 64, 69, 75, 108, 136, 152, 192, 245, 273, 308, 316, 345, 362, 378, 441, 445, 484, 505, 607, 620, 637, 646, 652, 682, 702, 726, 805, 844, 901, 935, 942, 944, 954, 962, 1011, 1020, 1027, 1061, 1096, 1127, 1149, 1181, 1182, 1226, 1261, 1275, 1285, 1307, 1312, 1321, 1328, 1347, 1374, 1390, 1410, 1466, 1468, 1477, 1493, 1694, 1698, 2171, 3046, 3056, 3066, 3079, 3100, 3101, 3139, 3147, 3147, 3166, 3236, 3242, 3461
Zero-point energy: 5.932 eV
Entropy at 298.15 K (vibrations below 60 cm^-1 counted as 60): 538.8 J/(mol K)
Rotational constants (GHz): 0.754, 0.385, 0.337

C#CC[C@H](C=C)C[C@H](C=C)[N+](=O)[O-], C10H13NO2

Frequencies (harmonic, cm-1): 27, 49, 62, 69, 75, 83, 132, 145, 229, 253, 280, 296, 328, 341, 368, 426, 465, 511, 561, 630, 649, 657, 674, 717, 772, 856, 865, 916, 952, 955, 959, 964, 989, 1020, 1020, 1055, 1083, 1119, 1152, 1192, 1216, 1258, 1286, 1298, 1314, 1322, 1331, 1365, 1373, 1392, 1407, 1465, 1465, 1481, 1484, 1611, 1693, 1695, 2177, 3034, 3039, 3050, 3087, 3103, 3126, 3129, 3147, 3150, 3181, 3239, 3246, 3464
Zero-point energy: 5.736 eV
Entropy at 298.15 K (vibrations below 60 cm^-1 counted as 60): 505.1 J/(mol K)
Rotational constants (GHz): 0.921, 0.562, 0.483

C#CC[C@H](C=C)C[C@@H](C=C)c1ccc(C#N)cc1, C17H17N

Frequencies (harmonic, cm-1): 25, 34, 39, 56, 67, 73, 98, 115, 123, 158, 189, 225, 255, 261, 307, 332, 342, 361, 387, 408, 416, 444, 493, 539, 556, 568, 627, 646, 649, 653, 657, 714, 730, 759, 805, 825, 854, 856, 899, 933, 939, 941, 951, 973, 979, 991, 1012, 1023, 1029, 1040, 1078, 1111, 1126, 1143, 1164, 1198, 1201, 1220, 1228, 1257, 1277, 1302, 1306, 1321, 1324, 1328, 1345, 1368, 1378, 1392, 1443, 1461, 1466, 1485, 1490, 1545, 1611, 1658, 1689, 1692, 2172, 2280, 3036, 3041, 3047, 3053, 3086, 3090, 3138, 3139, 3147, 3148, 3177, 3183, 3207, 3208, 3234, 3238, 3462
Zero-point energy: 7.814 eV
Entropy at 298.15 K (vibrations below 60 cm^-1 counted as 60): 578.6 J/(mol K)
Rotational constants (GHz): 0.596, 0.242, 0.211

C#CC[C@H](C=C)C[C@@H](C=C)c1cccs1, C14H16S

Frequencies (harmonic, cm-1): 31, 39, 44, 60, 70, 76, 116, 130, 175, 199, 254, 273, 312, 327, 345, 366, 389, 448, 463, 531, 591, 612, 635, 642, 649, 655, 706, 709, 727, 763, 810, 840, 867, 895, 913, 927, 936, 939, 949, 962, 1011, 1018, 1028, 1058, 1077, 1098, 1115, 1133, 1156, 1191, 1207, 1251, 1261, 1285, 1301, 1318, 1322, 1324, 1351, 1370, 1391, 1398, 1460, 1466, 1481, 1486, 1489, 1578, 1690, 1692, 2171, 3029, 3044, 3046, 3054, 3083, 3091, 3137, 3139, 3146, 3147, 3201, 3222, 3233, 3236, 3254, 3463
Zero-point energy: 6.948 eV
Entropy at 298.15 K (vibrations below 60 cm^-1 counted as 60): 538.0 J/(mol K)
Rotational constants (GHz): 0.667, 0.393, 0.322

C#CC[C@H](C=C)C[C@H](N)C=C, C10H15N

Frequencies (harmonic, cm-1): 48, 52, 75, 83, 111, 156, 158, 255, 276, 297, 318, 331, 350, 368, 401, 458, 542, 631, 641, 649, 694, 716, 807, 849, 892, 927, 936, 939, 944, 952, 999, 1017, 1028, 1040, 1104, 1113, 1153, 1161, 1189, 1253, 1275, 1291, 1311, 1320, 1331, 1351, 1372, 1390, 1411, 1463, 1465, 1483, 1490, 1657, 1688, 1692, 2170, 3020, 3046, 3052, 3066, 3083, 3096, 3128, 3137, 3143, 3145, 3233, 3234, 3462, 3480, 3569
Zero-point energy: 6.135 eV
Entropy at 298.15 K (vibrations below 60 cm^-1 counted as 60): 470.7 J/(mol K)
Rotational constants (GHz): 1.351, 0.707, 0.564

C#CC[C@H](C=C)C[C@@H](O)C=C, C10H14O

Frequencies (harmonic, cm-1): 41, 62, 71, 79, 103, 141, 180, 260, 292, 305, 313, 323, 352, 357, 444, 464, 600, 634, 639, 651, 682, 723, 816, 867, 908, 934, 941, 944, 965, 1009, 1024, 1029, 1044, 1060, 1100, 1124, 1177, 1225, 1245, 1275, 1303, 1314, 1318, 1331, 1363, 1371, 1401, 1420, 1452, 1465, 1478, 1481, 1692, 1692, 2172, 2998, 3034, 3044, 3070, 3088, 3090, 3136, 3145, 3148, 3160, 3233, 3246, 3463, 3832
Zero-point energy: 5.787 eV
Entropy at 298.15 K (vibrations below 60 cm^-1 counted as 60): 469.8 J/(mol K)
Rotational constants (GHz): 1.524, 0.642, 0.523